**Computed bonds broken and formed (gas phase, 298.15 K, bond dissociation enthalpies in kcal/mol, machine-learned potential, ±0.8 kcal/mol)**

Cc1ccc2noc(C(C)C3CCC(O)(OC(F)(F)F)N3)c2n1 + methane (C) -> CC1CCC(O)(OC(F)(F)F)N1 + CCc1onc2ccc(C)nc12: ΔH 6.8 kcal/mol
  broken: C-C in Cc1ccc2noc(C(C)C3CCC(O)(OC(F)(F)F)N3)c2n1 68.6, C-H in methane (C) 104.7
  formed: C-C in CC1CCC(O)(OC(F)(F)F)N1 85.3, C-H in CCc1onc2ccc(C)nc12 81.2